## Calculated bond lengths and angles of CC[C@@]1(NS(=O)(=O)c2nnno2)COCO[C@@H]1C(=O)O (isolated molecules, atoms numbered as in the SMILES, hydrogens last)

bond: length (Å)
- C1-C2: 1.525
- C2-C3: 1.533
- C3-N4: 1.475
- N4-S5: 1.597
- S5=O6: 1.418
- S5=O7: 1.417
- S5-C8: 1.785
- C8:N9: 1.293
- N9:N10: 1.382
- N10:N11: 1.246
- N11:O12: 1.429
- C3-C13: 1.534
- C13-O14: 1.417
- O14-C15: 1.396
- C15-O16: 1.407
- O16-C17: 1.410
- C17-C18: 1.515
- C18=O19: 1.201
- C18-O20: 1.341
- C17-C3: 1.545
- O12:C8: 1.318

angle: value (degrees)
- C1-C2-C3: 116.3
- C2-C3-N4: 109.4
- C2-C3-C13: 112.2
- C2-C3-C17: 112.8
- N4-C3-C13: 111.3
- N4-C3-C17: 105.7
- C13-C3-C17: 105.2
- C3-N4-S5: 126.3
- N4-S5-O6: 109.2
- N4-S5-O7: 107.7
- N4-S5-C8: 104.7
- O6-S5-O7: 123.6
- O6-S5-C8: 105.0
- O7-S5-C8: 105.0